# Calculated conformers of CC[C@H]1COC(=O)[C@H]1S(C)(=O)=O (isolated molecules, atoms numbered as in the SMILES, hydrogens last, ±0.1 kcal/mol)

| conformer | shape | relative energy (kcal/mol) |
| --- | --- | --- |
| 1 | C1-C2-C3-C4 169°; C6-C8-S9-C10 -57° | 0.00 |
| 2 | C1-C2-C3-C4 63°; C6-C8-S9-C10 -57° | 0.22 |
| 3 | C1-C2-C3-C4 71°; C6-C8-S9-C10 -67° | 2.19 |
| 4 | C1-C2-C3-C4 -50°; C6-C8-S9-C10 -64° | 2.56 |
| 5 | C1-C2-C3-C4 157°; C6-C8-S9-C10 -62° | 3.82 |